Computed bond dissociation enthalpies of CC#CC(C)N=[N+]=[N-] (gas phase, 298.15 K, ±1.9 kJ/mol):

bond,radicals formed,bond dissociation enthalpy (kJ/mol)
C-N,CC#C[CH]C + [N]=[N+]=[N-],251.3
C-C,CC#C[CH]N=[N+]=[N-] + [CH3] (methyl radical),301.3
C-H,CC#C[C](C)N=[N+]=[N-] + [H] (hydrogen atom),335.4
C-H,[CH2]C#CC(C)N=[N+]=[N-] + [H] (hydrogen atom),383.0
C-H,[CH2]C(C#CC)N=[N+]=[N-] + [H] (hydrogen atom),432.0
C-C,[C]#CC + C[CH]N=[N+]=[N-],474.0
C-C,[CH3] (methyl radical) + [C]#CC(C)N=[N+]=[N-],529.1